Relaxed molecules, computed positions (Å). Atoms in the order of the SMILES, hydrogens last

# CO[C@](O)(COC(C)=O)Cc1ccccc1

32
CO[C@](O)(COC(C)=O)Cc1ccccc1
C -2.748 2.372 -1.576
O -2.712 1.190 -0.796
C -1.428 0.628 -0.605
O -0.829 0.280 -1.818
C -1.771 -0.600 0.241
O -0.665 -1.483 0.437
C -0.435 -2.393 -0.518
C 0.721 -3.266 -0.147
O -1.084 -2.484 -1.534
C -0.491 1.625 0.082
C 0.798 1.035 0.587
C 0.986 0.816 1.949
C 2.157 0.237 2.426
C 3.164 -0.125 1.540
C 2.993 0.104 0.177
C 1.821 0.681 -0.295
H -3.783 2.513 -1.868
H -2.132 2.270 -2.469
H -2.420 3.242 -1.003
H -1.185 -0.573 -2.100
H -2.589 -1.128 -0.244
H -2.075 -0.284 1.235
H 1.564 -2.641 0.142
H 0.981 -3.903 -0.985
H 0.450 -3.877 0.712
H -1.040 2.077 0.909
H -0.274 2.409 -0.645
H 0.205 1.096 2.646
H 2.283 0.072 3.487
H 4.077 -0.574 1.908
H 3.778 -0.164 -0.518
H 1.684 0.848 -1.355

# C#Cc1ccc(-c2ccc(Cl)cc2)o1

21
C#Cc1ccc(-c2ccc(Cl)cc2)o1
C 3.040 -3.956 -0.709
C 2.672 -2.841 -0.427
C 2.248 -1.536 -0.095
C 2.916 -0.438 0.357
C 1.942 0.587 0.510
C 0.744 0.045 0.140
C -0.610 0.572 0.074
C -0.868 1.895 0.445
C -2.154 2.409 0.387
C -3.193 1.593 -0.047
Cl -4.800 2.230 -0.119
C -2.959 0.278 -0.421
C -1.668 -0.229 -0.360
O 0.919 -1.252 -0.232
H 3.363 -4.936 -0.957
H 3.972 -0.383 0.552
H 2.110 1.594 0.849
H -0.061 2.529 0.782
H -2.356 3.430 0.674
H -3.780 -0.340 -0.756
H -1.480 -1.252 -0.649

# C=C[C@H](SC)S/C=C\C#CC

23
C=C[C@H](SC)S/C=C\C#CC
C -3.561 -1.091 0.467
C -2.391 -1.629 0.123
C -1.104 -1.493 0.875
S -1.346 -0.705 2.484
C 0.332 -0.825 3.120
S 0.164 -0.700 -0.179
C -0.562 0.866 -0.389
C 0.030 1.860 -1.074
C 1.307 1.726 -1.685
C 2.395 1.590 -2.194
C 3.708 1.418 -2.806
H -4.432 -1.236 -0.155
H -3.683 -0.507 1.369
H -2.309 -2.199 -0.795
H -0.678 -2.486 1.041
H 0.314 -0.384 4.113
H 1.021 -0.273 2.485
H 0.644 -1.865 3.195
H -1.532 1.007 0.070
H -0.484 2.806 -1.165
H 3.616 1.237 -3.875
H 4.319 2.308 -2.664
H 4.228 0.573 -2.361